**Conformers, computed (gas phase, atoms numbered as in the SMILES, hydrogens last, ±0.1 kcal/mol)**

CC#Cc1ccc(CCO)s1:

conformer	shape	energy above the lowest (kcal/mol)
1	C6-C7-C8-C9 -92°; C7-C8-C9-O10 62°; C8-C9-O10-H21 -58°	0.00
2	C6-C7-C8-C9 -93°; C7-C8-C9-O10 -66°; C8-C9-O10-H21 63°	0.40
3	C6-C7-C8-C9 -107°; C7-C8-C9-O10 180°; C8-C9-O10-H21 180°	1.46
4	C6-C7-C8-C9 -101°; C7-C8-C9-O10 178°; C8-C9-O10-H21 68°	1.63
5	C6-C7-C8-C9 -78°; C7-C8-C9-O10 69°; C8-C9-O10-H21 -170°	1.90

CC#Cc1ccc(CO)s1:

conformer	shape	energy above the lowest (kcal/mol)
1	C6-C7-C8-O9 -121°; C7-C8-O9-H18 51°	0.00
2	C6-C7-C8-O9 120°; C7-C8-O9-H18 -51°	0.00
3	C6-C7-C8-O9 0°; C7-C8-O9-H18 -179°	1.97

CC#Cc1ccc(P(C)C)s1:

conformer	shape	energy above the lowest (kcal/mol)
1	C6-C7-P8-C9 -129°	0.00
2	C6-C7-P8-C9 -128°	0.00
3	C6-C7-P8-C9 -51°	1.36

CC(=O)Cc1ccc(-c2ccco2)s1:

conformer	shape	energy above the lowest (kcal/mol)
1	C1-C2-C4-C5 -51°; C2-C4-C5-C6 108°; C7-C8-C9-C10 179°	0.00
2	C1-C2-C4-C5 -62°; C2-C4-C5-C6 -69°; C7-C8-C9-C10 180°	0.22
3	C1-C2-C4-C5 -69°; C2-C4-C5-C6 -66°; C7-C8-C9-C10 171°	0.25
4	C1-C2-C4-C5 -74°; C2-C4-C5-C6 -64°; C7-C8-C9-C10 -3°	0.46
5	C1-C2-C4-C5 -75°; C2-C4-C5-C6 -61°; C7-C8-C9-C10 6°	0.49

CC(=O)Cc1ccc(B(O)O)s1:

conformer	shape	energy above the lowest (kcal/mol)
1	C1-C2-C4-C5 -48°; C2-C4-C5-C6 107°; C7-C8-B9-O10 180°; C8-B9-O10-H20 0°; C8-B9-O11-H21 180°	0.00
2	C1-C2-C4-C5 -70°; C2-C4-C5-C6 -64°; C7-C8-B9-O10 3°; C8-B9-O10-H20 -180°; C8-B9-O11-H21 1°	0.18
3	C1-C2-C4-C5 55°; C2-C4-C5-C6 -110°; C7-C8-B9-O10 -17°; C8-B9-O10-H20 -5°; C8-B9-O11-H21 -4°	2.62
4	C1-C2-C4-C5 48°; C2-C4-C5-C6 -106°; C7-C8-B9-O10 167°; C8-B9-O10-H20 -3°; C8-B9-O11-H21 -4°	2.62

CC(=O)Cc1ccc(C#N)s1:

conformer	shape	energy above the lowest (kcal/mol)
1	C1-C2-C4-C5 77°; C2-C4-C5-C6 60°	0.00
2	C1-C2-C4-C5 -70°; C2-C4-C5-C6 -67°	0.04
3	C1-C2-C4-C5 53°; C2-C4-C5-C6 -107°	0.19
4	C1-C2-C4-C5 169°; C2-C4-C5-C6 78°	0.56